Conformers, computed (gas phase, atoms numbered as in the SMILES, hydrogens last, ±0.1 kcal/mol)

**CC(=O)N[C@@H]1C[C@@H](S(C)(=O)=O)CC[C@H]1N(C)C**

| conformer | shape | relative energy (kcal/mol) |
| --- | --- | --- |
| 1 | C1-C2-N4-C5 174°; C2-N4-C5-C6 -152°; C6-C7-S8-C9 64°; C13-C14-N15-C16 -177°; N4 on C5 axial; S8 on C7 equatorial; N15 on C14 axial | 0.00 |
| 2 | C1-C2-N4-C5 -177°; C2-N4-C5-C6 -146°; C6-C7-S8-C9 -62°; C13-C14-N15-C16 -174°; N4 on C5 axial; S8 on C7 equatorial; N15 on C14 axial | 0.99 |
| 3 | C1-C2-N4-C5 176°; C2-N4-C5-C6 -87°; C6-C7-S8-C9 60°; C13-C14-N15-C16 -176°; N4 on C5 axial; S8 on C7 equatorial; N15 on C14 axial | 1.03 |
| 4 | C1-C2-N4-C5 -173°; C2-N4-C5-C6 -75°; C6-C7-S8-C9 65°; C13-C14-N15-C16 63° | 2.42 |
| 5 | C1-C2-N4-C5 -174°; C2-N4-C5-C6 -68°; C6-C7-S8-C9 -54°; C13-C14-N15-C16 -64° | 2.47 |

**CC(=O)N[C@@H]1C[C@H](S(C)(=O)=O)CC[C@@H]1N(C)C**

| conformer | shape | relative energy (kcal/mol) |
| --- | --- | --- |
| 1 | C1-C2-N4-C5 180°; C2-N4-C5-C6 -74°; C6-C7-S8-C9 62°; C13-C14-N15-C16 -44°; N4 on C5 equatorial; S8 on C7 equatorial; N15 on C14 axial | 0.00 |
| 2 | C1-C2-N4-C5 -178°; C2-N4-C5-C6 -76°; C6-C7-S8-C9 62°; C13-C14-N15-C16 81°; N4 on C5 equatorial; S8 on C7 equatorial; N15 on C14 axial | 0.07 |
| 3 | C1-C2-N4-C5 -179°; C2-N4-C5-C6 -84°; C6-C7-S8-C9 174°; C13-C14-N15-C16 83°; N4 on C5 equatorial; S8 on C7 equatorial; N15 on C14 axial | 1.60 |
| 4 | C1-C2-N4-C5 -174°; C2-N4-C5-C6 -75°; C6-C7-S8-C9 58°; C13-C14-N15-C16 71°; hydrogen bond N4-H···N15 2.14 Å | 2.09 |
| 5 | C1-C2-N4-C5 174°; C2-N4-C5-C6 -155°; C6-C7-S8-C9 -68°; C13-C14-N15-C16 180°; N4 on C5 equatorial; S8 on C7 equatorial; N15 on C14 axial | 2.77 |

**CC(=O)N[C@@H]1C[C@H](S(C)(=O)=O)CC[C@H]1N(C)C**

| conformer | shape | relative energy (kcal/mol) |
| --- | --- | --- |
| 1 | C1-C2-N4-C5 -169°; C2-N4-C5-C6 -73°; C6-C7-S8-C9 62°; C13-C14-N15-C16 -70°; N4 on C5 equatorial; S8 on C7 equatorial; N15 on C14 equatorial | 0.00 |
| 2 | C1-C2-N4-C5 -170°; C2-N4-C5-C6 -79°; C6-C7-S8-C9 173°; C13-C14-N15-C16 58°; N4 on C5 equatorial; S8 on C7 equatorial; N15 on C14 equatorial | 1.82 |
| 3 | C1-C2-N4-C5 -169°; C2-N4-C5-C6 -76°; C6-C7-S8-C9 -58°; C13-C14-N15-C16 58°; N4 on C5 equatorial; S8 on C7 equatorial; N15 on C14 equatorial | 2.09 |
| 4 | C1-C2-N4-C5 -170°; C2-N4-C5-C6 -75°; C6-C7-S8-C9 -59°; C13-C14-N15-C16 -69°; N4 on C5 equatorial; S8 on C7 equatorial; N15 on C14 equatorial | 2.26 |
| 5 | C1-C2-N4-C5 179°; C2-N4-C5-C6 -109°; C6-C7-S8-C9 174°; C13-C14-N15-C16 79°; N4 on C5 equatorial; S8 on C7 equatorial; N15 on C14 equatorial | 4.32 |

**Cc1ccc(CSC(=O)CO)cc1**

| conformer | shape | relative energy (kcal/mol) |
| --- | --- | --- |
| 1 | C4-C5-C6-S7 -80°; C5-C6-S7-C8 -83°; C6-S7-C8-O9 -6°; S7-C8-C10-O11 171°; C8-C10-O11-H23 11°; hydrogen bond O11-H···O9 2.07 Å | 0.00 |
| 2 | C4-C5-C6-S7 -88°; C5-C6-S7-C8 -89°; C6-S7-C8-O9 -5°; S7-C8-C10-O11 172°; C8-C10-O11-H23 9°; hydrogen bond O11-H···O9 2.06 Å | 0.01 |
| 3 | C4-C5-C6-S7 104°; C5-C6-S7-C8 -83°; C6-S7-C8-O9 -6°; S7-C8-C10-O11 169°; C8-C10-O11-H23 13°; hydrogen bond O11-H···O9 2.08 Å | 0.03 |
| 4 | C4-C5-C6-S7 91°; C5-C6-S7-C8 177°; C6-S7-C8-O9 0°; S7-C8-C10-O11 178°; C8-C10-O11-H23 3°; hydrogen bond O11-H···O9 2.04 Å | 0.61 |
| 5 | C4-C5-C6-S7 -106°; C5-C6-S7-C8 -164°; C6-S7-C8-O9 2°; S7-C8-C10-O11 -171°; C8-C10-O11-H23 -11°; hydrogen bond O11-H···O9 2.07 Å | 0.80 |

**CCOc1cnc2c(C)nnc(C#C[N+](=O)[O-])c2c1C#N**

| conformer | shape | relative energy (kcal/mol) |
| --- | --- | --- |
| 1 | C1-C2-O3-C4 180°; C2-O3-C4-C5 0° | 0.00 |
| 2 | C1-C2-O3-C4 -179°; C2-O3-C4-C5 -1° | 0.03 |
| 3 | C1-C2-O3-C4 80°; C2-O3-C4-C5 2° | 1.01 |
| 4 | C1-C2-O3-C4 -60°; C2-O3-C4-C5 157° | 2.09 |

**CC(=O)NCN(C)/C=C\OC(F)(F)F**

| conformer | shape | relative energy (kcal/mol) |
| --- | --- | --- |
| 1 | C1-C2-N4-C5 -178°; C2-N4-C5-N6 -94°; N4-C5-N6-C7 77°; C5-N6-C8-C9 -5°; C8-C9-O10-C11 -122° | 0.00 |
| 2 | C1-C2-N4-C5 180°; C2-N4-C5-N6 -95°; N4-C5-N6-C7 74°; C5-N6-C8-C9 -12°; C8-C9-O10-C11 138° | 0.25 |
| 3 | C1-C2-N4-C5 -174°; C2-N4-C5-N6 92°; N4-C5-N6-C7 71°; C5-N6-C8-C9 157°; C8-C9-O10-C11 -125° | 1.84 |
| 4 | C1-C2-N4-C5 178°; C2-N4-C5-N6 -97°; N4-C5-N6-C7 68°; C5-N6-C8-C9 151°; C8-C9-O10-C11 126° | 2.47 |
| 5 | C1-C2-N4-C5 6°; C2-N4-C5-N6 103°; N4-C5-N6-C7 -70°; C5-N6-C8-C9 7°; C8-C9-O10-C11 -167° | 4.94 |